# Reaction enthalpies from bond strengths (computed, gas phase, 298.15 K, bond dissociation enthalpies in kcal/mol, from a machine-learned potential, ±0.5 kcal/mol)

CSC1CCCC1C(C)C + [H][H] -> CS + CC(C)C1CCCC1; broken S-C in CSC1CCCC1C(C)C 70.9, H-H in [H][H] 104.1; formed S-H in CS 86.1, C-H in CC(C)C1CCCC1 96.4; ΔH 175.0 - 182.5 = -7.5 kcal/mol